Calculated positions (Å) and forces (eV/Å, ±0.009), distorted molecules. Atoms in the order of the SMILES, hydrogens last

COC(=O)[SiH2]CP(C)C

Energy above the relaxed shape: 0.93 eV

atom x y z Fx Fy Fz
C1 -2.51 -1.29 2.46 2.44 -2.17 0.41
O2 -1.07 -1.54 2.00 -2.24 -0.24 0.81
C3 -0.42 -0.41 1.74 1.35 -1.57 -0.83
O4 -0.92 0.67 1.80 -0.80 2.00 0.29
Si5 1.35 -0.77 1.09 0.22 0.34 1.04
C6 1.66 0.58 -0.15 3.86 -2.46 -1.33
P7 1.22 0.04 -1.89 -1.31 0.62 1.20
C8 1.18 1.69 -2.67 1.95 -0.61 -2.97
C9 -0.65 -0.09 -1.56 2.43 -2.77 -0.11
H10 -2.45 -0.73 3.36 -0.08 0.54 0.57
H11 -3.02 -0.76 1.70 -0.69 0.28 -0.81
H12 -2.84 -2.32 2.70 -0.09 0.91 -0.53
H13 2.26 -0.55 2.30 -0.44 -0.36 -0.72
H14 1.38 -2.17 0.57 0.15 0.46 0.09
H15 1.24 1.47 0.17 -1.11 1.97 0.56
H16 2.83 0.72 -0.19 -2.15 -0.13 0.15
H17 0.66 2.43 -2.17 -1.41 1.23 1.25
H18 0.74 1.58 -3.72 0.59 0.20 1.31
H19 2.22 2.13 -2.80 -1.07 -0.85 0.05
H20 -1.12 -0.19 -2.48 -1.02 0.01 -2.25
H21 -0.91 -1.03 -1.07 0.31 0.30 0.24
H22 -1.04 0.71 -1.07 -0.90 2.30 1.57

O=C(C[SiH3])OCCF

Energy above the relaxed shape: 0.31 eV

atom x y z Fx Fy Fz
O1 -1.93 -0.34 -0.55 -0.01 0.01 -0.03
C2 -0.73 -0.45 -0.60 -0.04 0.01 0.00
C3 0.08 -0.60 -1.85 -0.04 -0.01 0.00
Si4 0.59 1.08 -2.54 0.02 0.02 0.01
O5 0.06 -0.40 0.49 0.15 0.02 0.24
C6 -0.64 -0.22 1.73 -1.07 -0.66 -0.36
C7 0.31 -0.25 2.84 3.99 3.14 -1.33
F8 0.96 -1.43 2.99 -0.23 -1.05 0.21
H9 -0.53 -1.11 -2.59 0.01 0.01 0.02
H10 0.98 -1.18 -1.64 0.02 -0.01 0.00
H11 -0.61 1.87 -2.87 0.00 -0.01 0.00
H12 1.40 0.86 -3.76 0.00 0.00 0.00
H13 1.40 1.81 -1.54 -0.01 -0.01 -0.01
H14 -1.33 -1.04 1.87 -0.28 -0.02 -0.32
H15 -1.20 0.71 1.70 0.06 -0.02 0.09
H16 1.18 0.53 2.59 -1.80 -1.34 0.53
H17 -0.09 0.09 3.76 -0.78 -0.09 0.96

COCCC(N)(C#N)C#N

Energy above the relaxed shape: 0.26 eV

atom x y z Fx Fy Fz
C1 1.91 0.93 1.76 -2.12 -1.71 0.76
O2 1.21 0.64 0.53 0.11 0.51 1.02
C3 -0.14 1.03 0.66 -0.63 0.07 -0.35
C4 -0.87 0.69 -0.66 1.46 -0.24 0.58
C5 -0.76 -0.81 -1.02 -0.55 -0.27 0.38
N6 0.55 -1.12 -1.54 -0.85 -0.64 -1.04
C7 -1.80 -1.09 -2.06 2.25 0.39 1.99
N8 -2.57 -1.27 -2.88 -1.63 -0.38 -1.63
C9 -1.10 -1.64 0.20 0.41 1.49 -2.27
N10 -1.33 -2.25 1.13 -0.37 -1.12 1.71
H11 1.46 0.29 2.61 0.52 1.07 -1.13
H12 2.90 0.61 1.64 1.43 -0.23 -0.28
H13 1.86 1.98 2.02 -0.06 0.46 -0.01
H14 -0.21 2.13 0.81 -0.01 -0.58 0.09
H15 -0.64 0.51 1.53 0.50 0.46 -0.67
H16 -1.90 0.93 -0.54 -0.73 0.37 -0.05
H17 -0.40 1.24 -1.49 -0.35 -0.10 0.20
H18 0.60 -2.11 -1.77 0.29 0.40 0.15
H19 1.28 -0.82 -0.93 0.34 0.07 0.54

C[S@@](=O)c1cccnc1-c1ccc([N+](=O)[O-])cc1

Energy above the relaxed shape: 4.61 eV

atom x y z Fx Fy Fz
C1 2.74 -0.31 0.01 -5.86 -4.63 -1.20
S2 2.09 0.86 -1.30 0.77 -1.33 1.52
O3 3.13 0.68 -2.33 -0.32 0.34 -0.56
C4 0.69 -0.24 -1.75 5.17 0.52 -4.99
C5 0.89 -0.75 -3.12 -1.76 -2.07 2.79
C6 -0.04 -1.75 -3.43 -2.46 1.43 -4.74
C7 -1.37 -1.84 -2.77 5.77 1.42 1.10
N8 -1.48 -1.26 -1.60 0.26 -0.51 0.26
C9 -0.36 -0.60 -1.10 -6.11 2.22 3.75
C10 -0.74 0.18 0.23 0.40 -3.97 0.79
C11 -1.19 -0.67 1.29 -0.43 -4.32 -6.17
C12 -1.46 -0.18 2.45 -1.11 1.47 7.02
C13 -1.22 1.17 2.71 -0.20 0.78 1.00
N14 -1.51 1.70 4.11 3.80 7.55 -7.86
O15 -1.30 2.92 4.25 -0.12 -0.02 -0.84
O16 -1.79 1.05 4.96 -3.21 -7.74 7.89
C17 -0.70 2.06 1.77 -1.28 -1.16 3.86
C18 -0.50 1.45 0.61 1.70 3.03 -6.15
H19 1.92 -0.55 0.84 1.51 1.01 -1.45
H20 2.76 -1.45 -0.53 0.47 3.28 1.09
H21 3.61 -0.04 0.43 2.98 1.13 1.04
H22 1.78 -0.62 -3.69 0.32 0.54 -0.17
H23 -0.13 -1.98 -4.65 0.68 -0.14 3.33
H24 -2.04 -2.50 -3.17 -2.14 -1.10 -0.70
H25 -1.48 -1.79 0.98 0.97 2.52 0.96
H26 -1.77 -0.73 3.42 0.22 0.47 -2.08
H27 -0.46 3.04 2.11 -0.01 0.50 -0.47
H28 -0.21 2.19 -0.22 0.00 -1.21 0.96